Geometry, computed (gas phase, Å, at the energy minimum)

28
C8H16N2O2
H 2.7902 -1.9450 -1.0023
H -1.7957 -1.8347 0.6649
C 2.0637 -0.5776 0.5104
O 1.9178 2.0275 -1.4001
H 3.0385 -0.2338 -1.3924
H -0.2962 0.6690 1.5696
H 2.1902 -1.2469 1.3650
H 4.0575 -1.0238 -0.1971
H -4.2644 0.1319 -0.8863
N 0.0331 2.5369 -0.2659
C -2.6375 0.1134 0.3318
H -0.7624 0.2946 -1.3384
C 0.5961 -0.6386 0.0830
N -3.6003 -0.4629 -0.4249
C -1.7596 -0.8390 1.1124
C 0.3070 0.2746 -1.1257
H 0.3433 3.4861 -0.1656
H 0.1006 -0.9369 2.1347
O -2.5220 1.3281 0.3951
C -0.3130 -0.3847 1.2889
H -0.8948 2.2700 0.0280
H 2.2933 0.4302 0.8660
C 3.0428 -0.9666 -0.5887
H -2.2334 -0.9181 2.0942
H 0.4006 -1.6631 -0.2572
H 0.8095 -0.1264 -2.0029
H -3.7350 -1.4549 -0.4390
C 0.8302 1.6908 -0.9575

Structure: CC[C@@H](CCC(N)=O)CC(N)=O

15
C5H7ClO2
C 0.0716 -0.4665 0.6702
C -1.1971 1.2168 -0.6201
H 1.7469 -0.2436 -0.6713
H -1.9254 -0.6480 -0.0262
H -1.4948 3.4460 -0.8946
H -0.2676 -0.0303 1.6141
H -0.4154 -1.7372 -1.4014
C -0.9931 -0.2140 -0.4007
C -1.3505 2.4032 -0.7576
O -0.6264 -0.8238 -1.6223
O 0.1483 -1.8759 0.7651
C 1.4039 0.1407 0.2834
Cl 2.6340 -0.2983 1.5068
H 0.9194 -2.0927 1.2981
H 1.3461 1.2236 0.2565

Structure: C#C[C@@H](O)[C@@H](O)CCl

35
C10H20N2O2S
H 0.5308 -0.8104 3.3033
H -0.3224 3.2046 -0.2980
C 2.0407 -0.5293 -0.5624
C 0.7628 -1.7005 1.4762
H 1.1278 2.7018 0.6261
H 1.8918 1.6040 -0.9990
C 0.0460 2.6116 0.5400
H -2.7883 -1.1050 -2.0670
O 2.7159 0.9050 1.2449
H -3.8306 -0.7926 -0.6837
C -2.8452 -0.5859 -1.1075
H 2.5646 -1.1278 -1.3103
N 3.1185 -0.0949 0.3179
C 1.3875 0.6811 -1.2695
C -1.7628 -1.1333 -0.1748
H 3.4561 -0.8812 0.8656
C 0.8613 -1.4244 -0.0230
O -0.3391 1.2507 0.3943
H -1.8883 -2.2135 -0.0717
H -0.1030 0.0620 2.0581
C -2.7276 0.9136 -1.3519
H -2.8197 1.4653 -0.4162
H 1.0082 -2.4252 -0.4387
H 1.6550 -2.2555 1.7755
N 0.6702 -0.5261 2.3436
H 2.0112 0.4931 1.7955
C -0.3792 -0.8316 -0.7242
H -3.5097 1.2581 -2.0270
H 1.4506 0.5636 -2.3509
H -0.0835 -2.3831 1.6129
S -1.1662 1.3927 -2.1411
C -0.0848 0.6629 -0.8664
H -0.3499 -1.2100 -1.7506
H -1.8810 -0.6990 0.8200
H -0.4178 2.9590 1.4598

Structure: CO[C@@]12C[C@@H](NO)[C@@H](CN)[C@H]1CCCS2